Computed bond lengths and angles (isolated molecules, atoms numbered as in the SMILES, hydrogens last):

**CC(C)(C)[C@@H]1CC[C@H](c2ccc(C#N)cc2)C1=O**

| bond | length (Å) |
| --- | --- |
| C1-C2 | 1.529 |
| C2-C3 | 1.529 |
| C2-C4 | 1.528 |
| C2-C5 | 1.545 |
| C5-C6 | 1.534 |
| C6-C7 | 1.533 |
| C7-C8 | 1.525 |
| C8-C9 | 1.517 |
| C9:C10 | 1.394 |
| C10:C11 | 1.389 |
| C11:C12 | 1.393 |
| C12-C13 | 1.434 |
| C13#N14 | 1.158 |
| C12:C15 | 1.397 |
| C15:C16 | 1.385 |
| C8-C17 | 1.538 |
| C17=O18 | 1.207 |
| C17-C5 | 1.529 |
| C16:C9 | 1.399 |

| angle | value (degrees) |
| --- | --- |
| C1-C2-C3 | 109.5 |
| C1-C2-C4 | 109.4 |
| C1-C2-C5 | 110.9 |
| C3-C2-C4 | 108.6 |
| C3-C2-C5 | 108.7 |
| C4-C2-C5 | 109.8 |
| C2-C5-C6 | 116.6 |
| C2-C5-C17 | 114.8 |
| C6-C5-C17 | 103.8 |
| C5-C6-C7 | 104.4 |
| C6-C7-C8 | 104.3 |
| C7-C8-C9 | 116.1 |
| C7-C8-C17 | 102.5 |
| C9-C8-C17 | 108.3 |

**O=C(O)[C@@H]1CC[C@@H]1c1ccncc1**

| bond | length (Å) |
| --- | --- |
| O1=C2 | 1.204 |
| C2-O3 | 1.349 |
| C2-C4 | 1.500 |
| C4-C5 | 1.545 |
| C5-C6 | 1.542 |
| C6-C7 | 1.542 |
| C7-C8 | 1.497 |
| C8:C9 | 1.390 |
| C9:C10 | 1.391 |
| C10:N11 | 1.334 |
| N11:C12 | 1.337 |
| C12:C13 | 1.387 |
| C7-C4 | 1.571 |
| C13:C8 | 1.395 |

| angle | value (degrees) |
| --- | --- |
| O1-C2-O3 | 122.5 |
| O1-C2-C4 | 125.7 |
| O3-C2-C4 | 111.8 |
| C2-C4-C5 | 112.7 |
| C2-C4-C7 | 111.2 |
| C5-C4-C7 | 87.3 |
| C4-C5-C6 | 89.5 |
| C5-C6-C7 | 88.4 |
| C6-C7-C8 | 120.8 |
| C6-C7-C4 | 88.5 |
| C8-C7-C4 | 120.0 |
| C7-C8-C9 | 121.9 |
| C7-C8-C13 | 121.0 |
| C9-C8-C13 | 117.1 |

**O=C(O)[C@@H]1CC[C@H]1c1ccncc1**

| bond | length (Å) |
| --- | --- |
| O1=C2 | 1.205 |
| C2-O3 | 1.348 |
| C2-C4 | 1.495 |
| C4-C5 | 1.550 |
| C5-C6 | 1.544 |
| C6-C7 | 1.544 |
| C7-C8 | 1.496 |
| C8:C9 | 1.390 |
| C9:C10 | 1.392 |
| C10:N11 | 1.333 |
| N11:C12 | 1.338 |
| C12:C13 | 1.387 |
| C7-C4 | 1.544 |
| C13:C8 | 1.396 |

| angle | value (degrees) |
| --- | --- |
| O1-C2-O3 | 122.6 |
| O1-C2-C4 | 125.7 |
| O3-C2-C4 | 111.6 |
| C2-C4-C5 | 117.8 |
| C2-C4-C7 | 118.0 |
| C5-C4-C7 | 88.3 |
| C4-C5-C6 | 87.7 |
| C5-C6-C7 | 88.5 |
| C6-C7-C8 | 121.2 |
| C6-C7-C4 | 87.9 |
| C8-C7-C4 | 118.6 |
| C7-C8-C9 | 122.6 |
| C7-C8-C13 | 120.2 |
| C9-C8-C13 | 117.2 |